## Bond lengths and angles of FC(F)(F)/C=C/C=C/C=C/CCl (calculated, isolated molecules, atoms numbered as in the SMILES, hydrogens last)

bond: length (Å)
F1-C2: 1.335
C2-F3: 1.341
C2-F4: 1.342
C2-C5: 1.488
C5=C6: 1.337
C6-C7: 1.446
C7=C8: 1.347
C8-C9: 1.446
C9=C10: 1.341
C10-C11: 1.484
C11-Cl12: 1.797
C5-H13: 1.081
C6-H14: 1.083
C7-H15: 1.085
C8-H16: 1.085
C9-H17: 1.085
C10-H18: 1.084
C11-H19: 1.086
C11-H20: 1.086

angle: value (degrees)
F1-C2-F3: 107.3
F1-C2-F4: 107.3
F1-C2-C5: 113.0
F3-C2-F4: 106.5
F3-C2-C5: 111.3
F4-C2-C5: 111.2
C2-C5-C6: 123.0
C5-C6-C7: 123.2
C6-C7-C8: 122.9
C7-C8-C9: 123.4
C8-C9-C10: 123.6
C9-C10-C11: 122.9
C10-C11-Cl12: 110.5